Calculated positions (bohr) and forces (hartree/bohr, ±0.00018), a distorted molecule. Atoms in the order of the SMILES, hydrogens last

CC(=O)OCC(=O)/C=C(\O)C1CC1

Energy above the relaxed shape: 0.0410 hartree

25
positions, forces
C -4.847 -3.192 -6.999 -0.0323 -0.0282 0.0034
C -3.991 -1.401 -5.168 0.0162 0.0796 0.0755
O -5.239 -0.308 -3.457 0.0433 -0.0402 -0.0598
O -1.357 -0.882 -5.511 -0.0415 -0.0038 0.0060
C -0.318 0.724 -3.660 0.0092 -0.0260 0.0173
C 0.039 -0.668 -1.141 0.0210 0.0169 0.0002
O -0.369 -2.919 -1.181 -0.0096 -0.0432 0.0124
C 1.006 0.594 1.086 0.0073 0.0492 -0.0278
C 1.645 -0.534 3.281 -0.0248 -0.0016 -0.0479
O 1.120 -2.879 3.510 -0.0122 -0.0703 -0.0036
C 2.764 0.607 5.389 -0.0019 -0.0003 0.0652
C 2.004 3.303 6.146 0.0099 -0.0222 0.0068
C 4.503 2.731 5.247 0.0345 0.0135 -0.0134
H -6.923 -3.271 -6.925 0.0091 -0.0011 -0.0013
H -4.089 -5.002 -6.376 -0.0001 -0.0029 -0.0063
H -4.231 -2.753 -8.852 0.0091 0.0025 -0.0163
H -1.476 2.217 -3.152 -0.0281 0.0351 -0.0019
H 1.447 1.417 -4.354 0.0113 0.0023 -0.0052
H 1.526 2.589 0.966 -0.0058 -0.0047 -0.0063
H 0.443 -3.567 1.814 0.0073 0.0151 0.0211
H 3.000 -0.644 7.021 0.0008 0.0020 -0.0113
H 1.756 3.824 8.016 -0.0051 -0.0007 0.0348
H 0.728 4.102 4.950 -0.0303 0.0235 -0.0343
H 5.001 3.412 3.434 0.0051 0.0027 -0.0166
H 6.054 2.676 6.523 0.0075 0.0026 0.0096